**Isomers, calculated (isolated molecules, 298.15 K)**

**C10H14 (±0.009 eV)**

isomer	relative enthalpy (eV)
C#C/C=C\C=C\C(C)(C)C	0.000
C#C/C=C/C=C/C(C)(C)C	0.013
C#C/C=C/C=C\C(C)(C)C	0.191
C#C/C=C\C=C/C(C)(C)C	0.196

**C12H13F3N2O (±0.03 eV)**

isomer	relative enthalpy (eV)
C/N=C(/CNC(C)=O)c1ccc(C(F)(F)F)cc1	0.000
O=C(Nc1ccc(C(F)(F)F)cc1)NC1CCC1	0.042
C=CCNC(=O)[C@H](N)c1ccc(C(F)(F)F)cc1	0.178
FC(F)(F)O[C@H]1CN[C@H](/C=N/c2ccccc2)C1	0.736
CN(C)[C@](O)(C#N)Cc1ccc(C(F)(F)F)cc1	0.771
CN(C)CC(=O)/N=C/c1ccc(C(F)(F)F)cc1	0.869
COc1c(C)c(C(F)(F)F)cc(C#N)c1N(C)C	1.218
FC(F)(F)O[C@H]1C[C@H]2[C@@H](C1)[C@H]2/N=C\c1cc[nH]c1	1.549